## Calculated conformers (gas phase, atoms numbered as in the SMILES, hydrogens last, ±0.1 kcal/mol)

### C=CC[C@H]1C[C@@H]1Br

conformer: shape | ΔE (kcal/mol)
1: C1-C2-C3-C4 5°; C2-C3-C4-C5 -153° | 0.00
2: C1-C2-C3-C4 -121°; C2-C3-C4-C5 -154° | 0.51
3: C1-C2-C3-C4 120°; C2-C3-C4-C5 83° | 0.54
4: C1-C2-C3-C4 -3°; C2-C3-C4-C5 84° | 0.59
5: C1-C2-C3-C4 -120°; C2-C3-C4-C5 83° | 0.67

### C=CC[C@H]1C[C@H]1C(C)C

1: C1-C2-C3-C4 120°; C2-C3-C4-C5 82°; C5-C6-C7-C8 -84° | 0.00
2: C1-C2-C3-C4 2°; C2-C3-C4-C5 -165°; C5-C6-C7-C8 160° | 0.26
3: C1-C2-C3-C4 -120°; C2-C3-C4-C5 81°; C5-C6-C7-C8 -84° | 0.32
4: C1-C2-C3-C4 -116°; C2-C3-C4-C5 -165°; C5-C6-C7-C8 -75° | 0.60

### C=CC[C@H]1C[C@@H]1C(C)C

1: C1-C2-C3-C4 -119°; C2-C3-C4-C5 -154°; C5-C6-C7-C8 -154° | 0.00
2: C1-C2-C3-C4 119°; C2-C3-C4-C5 83°; C5-C6-C7-C8 -153° | 0.27
3: C1-C2-C3-C4 118°; C2-C3-C4-C5 -153°; C5-C6-C7-C8 83° | 0.29
4: C1-C2-C3-C4 -4°; C2-C3-C4-C5 83°; C5-C6-C7-C8 84° | 0.39
5: C1-C2-C3-C4 113°; C2-C3-C4-C5 -40°; C5-C6-C7-C8 83° | 1.23

### C=CC[C@H]1C[C@H]1CO

1: C1-C2-C3-C4 -1°; C2-C3-C4-C5 -155°; C5-C6-C7-O8 155°; C6-C7-O8-H20 -57° | 0.00
2: C1-C2-C3-C4 124°; C2-C3-C4-C5 -153°; C5-C6-C7-O8 155°; C6-C7-O8-H20 -60° | 0.09
3: C1-C2-C3-C4 3°; C2-C3-C4-C5 -151°; C5-C6-C7-O8 -81°; C6-C7-O8-H20 51° | 1.91
4: C1-C2-C3-C4 -116°; C2-C3-C4-C5 -156°; C5-C6-C7-O8 151°; C6-C7-O8-H20 60° | 2.07
5: C1-C2-C3-C4 -120°; C2-C3-C4-C5 80°; C5-C6-C7-O8 151°; C6-C7-O8-H20 -52° | 2.16

### C=CC[C@H]1C[C@@H]1CO

1: C1-C2-C3-C4 -115°; C2-C3-C4-C5 -151°; C5-C6-C7-O8 -151°; C6-C7-O8-H20 53° | 0.00
2: C1-C2-C3-C4 112°; C2-C3-C4-C5 -156°; C5-C6-C7-O8 -153°; C6-C7-O8-H20 41° | 0.30
3: C1-C2-C3-C4 -119°; C2-C3-C4-C5 -153°; C5-C6-C7-O8 82°; C6-C7-O8-H20 -50° | 0.41
4: C1-C2-C3-C4 -3°; C2-C3-C4-C5 83°; C5-C6-C7-O8 84°; C6-C7-O8-H20 -51° | 0.59
5: C1-C2-C3-C4 117°; C2-C3-C4-C5 -154°; C5-C6-C7-O8 82°; C6-C7-O8-H20 -50° | 0.63

### C=CC[C@H]1C[C@@H]1Cc1ccccc1

1: C1-C2-C3-C4 -122°; C2-C3-C4-C5 -155°; C5-C6-C7-C8 -158°; C6-C7-C8-C9 -95° | 0.00
2: C1-C2-C3-C4 3°; C2-C3-C4-C5 -156°; C5-C6-C7-C8 -149°; C6-C7-C8-C9 -69° | 0.04
3: C1-C2-C3-C4 3°; C2-C3-C4-C5 -153°; C5-C6-C7-C8 86°; C6-C7-C8-C9 -89° | 0.69
4: C1-C2-C3-C4 -4°; C2-C3-C4-C5 83°; C5-C6-C7-C8 -156°; C6-C7-C8-C9 -91° | 0.70
5: C1-C2-C3-C4 -120°; C2-C3-C4-C5 -152°; C5-C6-C7-C8 86°; C6-C7-C8-C9 -87° | 0.81